Conformers, calculated (isolated molecules, atoms numbered as in the SMILES, hydrogens last, from a machine-learned potential, ±0.1 kcal/mol)

CO[C@@]1(NN)CCC[C@H](NN)O1

conformer,shape,ΔE (kcal/mol)
1,C1-O2-C3-N4 63°; O2-C3-N4-N5 -176°; C3-N4-N5-H17 82°; C8-C9-N10-N11 -63°; C9-N10-N11-H27 159°; O2 on C3 axial; N4 on C3 equatorial; N10 on C9 equatorial,0.00
2,C1-O2-C3-N4 62°; O2-C3-N4-N5 -78°; C3-N4-N5-H17 162°; C8-C9-N10-N11 -68°; C9-N10-N11-H27 89°; O2 on C3 axial; N4 on C3 equatorial; N10 on C9 equatorial,1.43
3,C1-O2-C3-N4 -180°; O2-C3-N4-N5 52°; C3-N4-N5-H17 -31°; C8-C9-N10-N11 -176°; C9-N10-N11-H27 33°,2.69
4,C1-O2-C3-N4 64°; O2-C3-N4-N5 62°; C3-N4-N5-H17 -81°; C8-C9-N10-N11 -174°; C9-N10-N11-H27 -89°,3.86
5,C1-O2-C3-N4 48°; O2-C3-N4-N5 -97°; C3-N4-N5-H17 -28°; C8-C9-N10-N11 -63°; C9-N10-N11-H27 159°,4.07

Cc1nc(C[P@@](C)CBr)no1

conformer,shape,ΔE (kcal/mol)
1,N3-C4-C5-P6 59°; C4-C5-P6-C7 177°; C5-P6-C8-Br9 -53°,0.00
2,N3-C4-C5-P6 -92°; C4-C5-P6-C7 179°; C5-P6-C8-Br9 -55°,0.70
3,N3-C4-C5-P6 -64°; C4-C5-P6-C7 83°; C5-P6-C8-Br9 -51°,0.75
4,N3-C4-C5-P6 84°; C4-C5-P6-C7 80°; C5-P6-C8-Br9 -51°,0.97
5,N3-C4-C5-P6 -81°; C4-C5-P6-C7 -51°; C5-P6-C8-Br9 -178°,1.34

C[C@@H]1c2c(csc2O)O[C@H]1N(O)C(=O)O

conformer,shape,ΔE (kcal/mol)
1,S6-C7-O8-H21 0°; O9-C10-N11-O12 68°; C10-N11-O12-H23 -138°; C10-N11-C13-O14 145°; N11-C13-O15-H24 -179°; hydrogen bond O12-H···O14 1.96 Å,0.00
2,S6-C7-O8-H21 0°; O9-C10-N11-O12 59°; C10-N11-O12-H23 -63°; C10-N11-C13-O14 -28°; N11-C13-O15-H24 176°,0.25
3,S6-C7-O8-H21 -176°; O9-C10-N11-O12 68°; C10-N11-O12-H23 -134°; C10-N11-C13-O14 144°; N11-C13-O15-H24 -179°; hydrogen bond O12-H···O14 1.96 Å,0.76
4,S6-C7-O8-H21 180°; O9-C10-N11-O12 66°; C10-N11-O12-H23 -89°; C10-N11-C13-O14 30°; N11-C13-O15-H24 7°; hydrogen bond O15-H···O12 1.94 Å,1.27

O=C(Nc1nnnc2c1CCNCN2)[C@@H]1CSC[C@@H]2CCC[C@H]21

conformer,shape,ΔE (kcal/mol)
1,O1-C2-N3-C4 17°; C2-N3-C4-N5 119°; O1-C2-C15-C16 47°; C2 on C15 equatorial; C20 on C19 equatorial; C22 on C23 equatorial,0.00
2,O1-C2-N3-C4 15°; C2-N3-C4-N5 121°; O1-C2-C15-C16 -110°; C2 on C15 equatorial; C20 on C19 equatorial; C22 on C23 equatorial,1.68
3,O1-C2-N3-C4 13°; C2-N3-C4-N5 131°; O1-C2-C15-C16 -121°,2.53
4,O1-C2-N3-C4 -168°; C2-N3-C4-N5 103°; O1-C2-C15-C16 87°; C2 on C15 equatorial; C20 on C19 equatorial; C22 on C23 equatorial,3.85